**Geometry (calculated, isolated molecules, Å, at the energy minimum)**

35
C12H14N4O5
H 2.3390 0.8918 -0.4771
N -0.6802 0.1853 -4.2413
N 0.3431 -1.6452 0.4313
C 0.7409 -0.2411 0.5008
H 2.3785 -0.8476 -0.8144
C -0.4665 0.6440 0.0949
H 0.4056 2.4139 2.1142
O 1.8501 1.1132 2.1881
N -1.7658 -1.7996 4.7144
H -1.3280 -3.5521 3.7348
H 1.1025 0.7127 -5.1433
H -1.0121 1.1955 -1.9476
C -0.8649 -1.6353 2.6324
C -1.3216 -2.4749 3.6946
C 1.5163 0.0239 1.7869
C -1.1003 -0.3820 3.1292
H -1.1153 -0.5345 -1.6198
O 2.6290 0.2150 -3.1785
O -1.2076 0.3421 -5.5192
H -1.1256 2.6470 -0.1805
H -2.1322 0.1124 -5.3999
C 1.4152 0.2810 -3.0242
H -1.3760 0.2973 0.5849
O -0.4693 2.4864 1.7193
C 0.5691 0.4373 -4.2396
H -0.5618 -3.2287 1.2397
N 0.8493 0.2095 -1.8004
O -1.6281 -0.4596 4.3514
C -0.5485 0.3708 -1.4107
H 0.6244 2.5144 -0.0444
H 1.8516 -0.8902 2.3045
H -0.9758 0.6204 2.7469
C -0.3376 -2.1724 1.3752
C 1.7247 0.0074 -0.6574
C -0.3221 2.1418 0.3551
SMILES: O=C[C@]1(/N=C\c2cnoc2)CN(C(=O)/C=N/O)C[C@@H]1CO

11
C2H3N5O
H 1.5425 -0.2540 -1.0729
N 0.8537 -1.1954 0.6683
C 0.8071 -0.3619 -0.2873
H -1.5782 0.0412 1.2827
N -0.3533 1.4310 -1.3439
N -1.4426 2.0825 -1.1545
H 1.9389 -2.5458 1.3340
N -2.1101 1.6186 -0.0568
C -1.3755 0.6478 0.4206
N -0.2829 0.5100 -0.3557
O 2.0003 -1.9740 0.5655
SMILES: O/N=C/n1cnnn1

11
C2H3N5O
N -1.2812 0.6375 1.3693
C 0.8142 0.6431 0.7371
O 1.0235 -0.8380 -1.5839
C -0.9542 -0.5900 -0.6179
N 0.7318 1.3453 1.8349
N -0.3421 -1.1119 -1.6027
H 1.3362 -1.2902 -2.3710
N -0.4198 0.1855 0.4153
H 1.6956 0.4442 0.1624
H -2.0177 -0.7442 -0.5412
N -0.5863 1.3186 2.1977
SMILES: O/N=C\n1cnnn1

21
C6H9N3O3
O 1.2621 -1.2797 -1.0631
O 1.5731 -3.9949 2.1507
H -2.6648 0.5085 -0.3106
C 1.2692 -1.7463 1.6435
H -2.4164 -1.1057 -0.2286
O -0.2631 -3.4733 1.1160
C -0.4648 1.3499 -1.1082
H -0.5105 -0.6412 1.4225
H -0.9595 -0.4928 -1.9582
C -0.8161 -0.0623 -0.9642
N 0.8087 -3.2060 1.6252
N 0.3665 -0.8928 0.9915
H -0.3929 4.3934 -2.1459
N -1.9825 -0.2020 -0.0871
H 2.2303 -1.7599 1.1413
C 0.3814 -0.8179 -0.3735
C -0.1809 2.5169 -1.2121
H 1.2342 4.0289 -1.5708
H -0.0303 4.4615 -0.4199
H 1.3812 -1.5100 2.6958
C 0.1750 3.9256 -1.3443
SMILES: CC#C[C@H](N)C(=O)NC[N+](=O)[O-]

17
C7H7NO2
H 1.7803 1.8917 -0.3470
H -1.2174 -2.1677 -1.6159
C 1.1809 1.1526 -0.8755
H 1.8612 0.4699 -1.3920
O -0.1967 -0.7371 -2.5818
C -1.1424 -1.3707 0.8157
C 0.4254 0.7183 1.4802
C -0.3142 -0.0032 2.4143
H -1.7722 -2.2172 0.5651
H 1.0382 1.5472 1.8064
C -0.6301 -1.2362 -1.5624
C -0.4508 -0.7113 -0.1998
H 0.0572 1.1990 -2.4182
C 0.3727 0.3784 0.1371
N -1.0952 -1.0391 2.1057
H -0.2758 0.2660 3.4619
O 0.3790 1.8594 -1.7938
SMILES: O=Cc1cnccc1CO

33
C11H15N3O3S
O 0.5561 -1.3422 2.9159
C -2.5973 1.5090 1.6506
H 1.5466 -2.6926 1.7977
S 3.1082 -0.9185 2.1465
H -1.5643 0.5237 -5.3294
H -1.4521 2.0501 -1.1839
H -4.0592 0.0023 1.7230
N 0.8743 -1.0156 -1.7945
H 3.5330 -2.8761 3.4920
O -1.1866 1.5883 -3.0107
C 1.4395 -1.6104 1.8723
H -0.0453 -0.0626 -6.0647
C -3.2588 0.4633 1.1642
H -0.1485 1.5872 -5.3874
H 4.4481 -1.4511 4.0159
C 1.3296 -1.5522 -0.6688
O -0.0079 -0.0007 -4.0564
H -2.8594 1.9090 2.6240
H -0.5930 2.2198 1.6098
C -0.4789 0.5565 -5.2888
C 0.9535 -1.0336 0.5672
C 3.4798 -1.8042 3.6704
C -0.4422 0.6252 -2.9701
N -1.0975 1.6645 -0.3220
C -1.4679 2.2193 0.9577
H -3.0143 0.0435 0.1980
C -0.3043 0.5850 -0.4461
H 0.1181 -0.5114 2.6805
H 2.7231 -1.5844 4.4179
C 0.0673 0.0366 -1.7086
N 0.1503 0.0134 0.6810
H 1.9918 -2.4029 -0.7459
H -1.7419 3.2620 0.7928
SMILES: C=CCNc1nc([C@H](O)SC)cnc1C(=O)OC